Tautomers, computed (isolated molecules, 298.15 K, ±0.3 to 0.7 kcal/mol)

tautomer A: tautomer B; ΔH (A to B) (kcal/mol); ΔG (A to B) (kcal/mol)
COC(=O)c1ccc2nc(C(=O)O)[nH]c2c1: COC(=O)c1ccc2c(c1)=NC(=C(O)O)N=2; 27.2; 27.3
COC(=O)c1ccc2nc(C(=O)O)[nH]c2c1: COC(O)=c1ccc2c(c1)N=C(C(=O)O)N=2; 44.6; 44.4
COC(=O)c1ccc2nc(C(=O)O)[nH]c2c1: COC(=O)c1ccc2c(c1)=NC(C(=O)O)N=2; 38.2; 37.6
COC(=O)c1ccc2nc(C(=O)O)[nH]c2c1: COC(=O)c1ccc2[nH]c(C(=O)O)nc2c1; -0.1; -0.2
CNC(=O)COO: CN=C(O)COO; 14.1; 15.4
O=C(CO)OCCc1ccccc1: O=CC(O)OCCc1ccccc1; 18.6; 18.8
O=C(CO)OCCc1ccccc1: OC=C(O)OCCc1ccccc1; 27.5; 28.1
NC(=O)CC(=O)C=CCC(=O)O: NC(O)=CC(=O)C=CCC(=O)O; 1.5; 3.4
NC(=O)CC(=O)C=CCC(=O)O: NC(=O)C=C(O)C=CCC(=O)O; -2.5; -2.2
NC(=O)CC(=O)C=CCC(=O)O: NC(=O)C=C(O)C=CC=C(O)O; 15.1; 15.0
NC(=O)CC(=O)C=CCC(=O)O: NC(=O)CC(=O)CC=CC(=O)O; -0.2; 0.8
COc1cscc1C(N)=O: COc1cscc1C(=N)O; 12.2; 12.6
COC(=O)CNC(=O)C(N)CO: COC(=O)CNC(O)C(N)=CO; 25.1; 24.7
COC(=O)CNC(=O)C(N)CO: COC(O)=CNC(O)C(N)=CO; 51.9; 51.9
COC(=O)CNC(=O)C(N)CO: COC(=O)CNC(O)C(=N)CO; 23.7; 23.2
COC(=O)CNC(=O)C(N)CO: COC(O)=CNC(O)C(N)C=O; 43.7; 43.3
CC(Cc1ccccc1)N=O: CC(Cc1ccccc1)=NO; -17.9; -17.8
CC(C)(C)COC(=O)NCS: CC(C)(C)COC(O)=NCS; 19.0; 19.4